Calculated isomers (gas phase, 298.15 K, ±0.6 kcal/mol)

**C8H12O5**

{"isomer": "COC(=O)C(=O)CCC(=O)CCO", "relative_enthalpy_kcal_per_mol": 29.6}
{"isomer": "COCC(=O)CCC(=O)CC(=O)O", "relative_enthalpy_kcal_per_mol": 25.6}
{"isomer": "CC(=O)CC[C@H](OC(C)=O)C(=O)O", "relative_enthalpy_kcal_per_mol": 0.0}
{"isomer": "CC(=O)CCC(=O)OC(=O)CCO", "relative_enthalpy_kcal_per_mol": 12.7}
{"isomer": "COC[C@H]1COC(=O)[C@@H]1C(=O)OC", "relative_enthalpy_kcal_per_mol": 27.2}
{"isomer": "COC(=O)CC(=O)O[C@H](C)CC=O", "relative_enthalpy_kcal_per_mol": 18.5}
{"isomer": "CC(=O)O[C@H](O)C(=O)OCC1CC1", "relative_enthalpy_kcal_per_mol": 31.0}
{"isomer": "CC(=O)O[C@H](O)CC(=O)C[C@H]1CO1", "relative_enthalpy_kcal_per_mol": 41.4}

**C12H19N3O**

{"isomer": "N[C@H]1CCCCC[C@H]1[C@H](O)c1ncccn1", "relative_enthalpy_kcal_per_mol": 0.0}
{"isomer": "CC(C)(C)c1ccc(N[C@H]2CO[C@H]2N)cn1", "relative_enthalpy_kcal_per_mol": 17.3}
{"isomer": "CC(C)c1nncc2c1C[C@](O)(N(C)C)C2", "relative_enthalpy_kcal_per_mol": 22.9}

**C10H20O3**

{"isomer": "CC(C)[C@H](O)C(=O)OCC(C)(C)C", "relative_enthalpy_kcal_per_mol": 0.0}
{"isomer": "CC(C)C[C@H](C)OC(=O)CCCO", "relative_enthalpy_kcal_per_mol": 2.8}
{"isomer": "C[C@H](CCO)COC1CCOCC1", "relative_enthalpy_kcal_per_mol": 31.9}
{"isomer": "COC(=O)C[C@H](CO)CCC(C)C", "relative_enthalpy_kcal_per_mol": 9.3}
{"isomer": "CC(C)(C)CC(=O)C[C@H](O)CCO", "relative_enthalpy_kcal_per_mol": 13.2}
{"isomer": "COC(CC(C)(C)C)(OC)[C@H]1CO1", "relative_enthalpy_kcal_per_mol": 60.6}
{"isomer": "COC(CC(C)(C)C)(OC)C(C)=O", "relative_enthalpy_kcal_per_mol": 32.1}
{"isomer": "COCC[C@H](OC(C)=O)C(C)(C)C", "relative_enthalpy_kcal_per_mol": 12.7}
{"isomer": "COC(CCO)(CC1CCC1)OC", "relative_enthalpy_kcal_per_mol": 55.9}
{"isomer": "CC(C)[C@]1(O)CCC[C@H]1COCO", "relative_enthalpy_kcal_per_mol": 20.0}
{"isomer": "CC(=O)O[C@H](CO)CCC(C)(C)C", "relative_enthalpy_kcal_per_mol": 3.5}
{"isomer": "COC[C@H](C)OC(=O)CC(C)(C)C", "relative_enthalpy_kcal_per_mol": 12.6}

**C11H15NOSi**

{"isomer": "C=CO[C@H](/C=C/[SiH3])c1ccc(N)cc1", "relative_enthalpy_kcal_per_mol": 2.0}
{"isomer": "C=C[C@H](O/C=C/[SiH3])c1ccc(N)cc1", "relative_enthalpy_kcal_per_mol": 0.0}
{"isomer": "C=C([SiH3])CO/C=C\\c1ccc(N)cc1", "relative_enthalpy_kcal_per_mol": 2.0}
{"isomer": "C=C[C@H]([SiH3])N/C=C\\Oc1ccccc1", "relative_enthalpy_kcal_per_mol": 12.5}